**Calculated geometry (gas phase, Å, at the energy minimum)**

N#C/C(Cc1ccc(C(F)(F)F)cc1)=N/O, C10H7F3N2O:

23
N#C/C(Cc1ccc(C(F)(F)F)cc1)=N/O
C -2.1990 -0.0429 0.3761
N 2.3770 0.4540 -3.4320
H -2.4950 -1.0910 -1.4711
N 3.2872 1.2995 -0.2906
F -4.1997 -0.7702 1.3708
C 1.9838 -0.8306 -0.1824
H 2.4758 -1.0043 0.7708
C 2.6428 0.3440 -0.8549
C 0.0725 0.1429 1.1356
C 0.5096 -0.5713 0.0200
H 3.8572 1.8880 1.3655
H 2.1231 -1.7070 -0.8134
H -1.6142 0.9581 2.1818
H -0.0900 -1.5553 -1.7907
C -1.2774 0.4051 1.3172
H 0.7950 0.4962 1.8584
C -0.4217 -1.0089 -0.9180
C -1.7755 -0.7491 -0.7423
O 3.3291 1.1357 1.0855
F -3.8888 1.3526 1.2298
C -3.6622 0.1918 0.6056
F -4.3534 0.2098 -0.5375
C 2.5240 0.4530 -2.2838

Rotational constants (GHz): 1.122, 0.245, 0.222

N#C/C(Cc1ccc(C(F)(F)F)cc1)=N\O, C10H7F3N2O:

23
N#C/C(Cc1ccc(C(F)(F)F)cc1)=N\O
H 1.5153 -0.3577 -1.4537
F -1.4649 -3.5788 2.1722
H 3.2918 3.9815 -0.6284
F 0.5389 -4.0177 1.5105
C -1.4597 0.0021 0.1188
H -2.4056 -1.4984 1.3294
N -0.0971 3.1570 1.9343
H 1.3513 -2.5905 -0.4072
C -0.5413 -2.1800 0.5191
C 0.5646 -1.8639 -0.2651
H 0.1883 1.6408 -2.2873
F -1.1340 -4.4356 0.2271
C -0.6509 -3.5525 1.1139
C 0.6522 -0.6111 -0.8520
H -1.2140 2.1727 -1.3518
C -0.2329 1.7017 -1.2855
H -2.2450 0.7293 0.2754
C 0.6781 2.5779 -0.4751
N 1.7806 2.9762 -0.9930
C -0.3616 0.3299 -0.6701
O 2.5141 3.7505 -0.1142
C 0.2856 2.9172 0.8685
C -1.5538 -1.2506 0.7142

Rotational constants (GHz): 1.249, 0.226, 0.219

N#C/C(Cc1ccccc1)=N\O, C9H8N2O:

20
N#C/C(Cc1ccccc1)=N\O
H 0.2184 -2.9924 -2.0845
C -1.1745 1.6183 0.4894
H -2.1754 -0.2206 0.8394
O -0.8176 3.7948 0.6293
H -1.5232 -1.6715 -0.9372
H -0.5262 4.3967 1.3189
H 3.2277 -1.0730 0.2809
H 1.4825 0.2515 1.4214
H -1.0115 0.2593 2.0808
C 1.8355 -2.1202 -0.9758
C 1.2078 -0.4652 0.6577
C 0.4988 -2.2874 -1.3149
C -1.1879 0.2100 1.0077
C -0.1364 -0.6307 0.3241
N -1.8692 1.9637 -1.9892
H 2.5989 -2.6957 -1.4794
C -0.4830 -1.5439 -0.6670
N -0.8081 2.5673 1.2686
C -1.5456 1.8462 -0.8839
C 2.1891 -1.2073 0.0138

Rotational constants (GHz): 1.830, 0.574, 0.510

N#CC/C(=N\O)c1ccc([N+](=O)[O-])cc1, C9H7N3O3:

22
N#CC/C(=N\O)c1ccc([N+](=O)[O-])cc1
N -1.2981 -0.0908 -2.3209
C -1.1158 -0.6134 -1.1650
C -0.0408 -0.0396 -0.3319
N 3.0298 1.6140 2.0607
C -1.9414 -1.7700 -0.6502
O -2.3414 -0.6943 -3.0128
H 0.9651 0.8880 -1.9833
H -2.3608 -0.1985 -3.8348
O 3.0020 1.3769 3.2590
C -0.0296 -0.2534 1.0481
H 2.7718 1.8650 -0.5685
H 0.9941 0.1413 2.9079
O 3.8804 2.2884 1.4999
H -0.8138 -0.8240 1.5245
H -1.3091 -2.4456 -0.0761
N -3.8804 -0.9505 0.9079
C 0.9732 0.2907 1.8403
C 1.9784 1.2755 -0.1376
C 1.9603 1.0439 1.2309
H -2.3604 -2.3163 -1.4909
C 0.9730 0.7295 -0.9159
C -3.0363 -1.3171 0.2087

Rotational constants (GHz): 1.372, 0.296, 0.251

N#CC/C(C=O)=N/O, C4H4N2O2:

12
N#CC/C(C=O)=N/O
C 0.5313 -1.9531 0.7330
H -1.2325 -1.6144 -0.3365
C -0.2018 -1.2685 -0.3342
C -0.1862 0.2227 -0.1439
H 0.2665 -1.5209 -1.2844
N 1.0969 -2.4855 1.5882
O -1.1822 2.1457 0.3476
H -2.0666 2.3966 0.6237
N -1.2896 0.7704 0.2089
H 1.1223 2.0138 -0.1689
C 1.0933 0.9439 -0.3949
O 2.0487 0.3493 -0.8386

Rotational constants (GHz): 3.134, 1.488, 1.147

N#CC/C(CC(F)F)=N\O, C5H6F2N2O:

16
N#CC/C(CC(F)F)=N\O
H 0.9374 0.6786 1.7840
F 0.3444 1.8729 -1.2095
H -0.6132 1.2805 1.1710
N -3.0573 0.7800 -0.3783
C -0.9689 -0.7434 -0.7843
C -2.1391 0.1067 -0.5753
C 0.0656 -0.5538 0.3004
F 2.2532 1.1915 -0.4015
C 1.0540 1.7207 -0.0560
O 0.5029 -2.7241 0.1262
N 0.7858 -1.5072 0.7521
H 1.2265 2.7104 0.3624
C 0.3248 0.7985 0.8932
H -0.5305 -0.4992 -1.7527
H 1.0952 -3.3281 0.5794
H -1.2807 -1.7840 -0.8111

Rotational constants (GHz): 1.360, 1.253, 0.750